Bond dissociation enthalpy by substituent (computed, isolated molecules, 298.15 K, ±0.5 kcal/mol)

substituent: molecule | product | bond dissociation enthalpy (kcal/mol)
- dimethylamino: CN(C)c1cc(C(F)(F)F)[nH]n1 | CN(C)c1[c]c(C(F)(F)F)[nH]n1 + [H] | 120.9
- tert-butyl: CC(C)(C)c1cc(C(F)(F)F)[nH]n1 | CC(C)(C)c1[c]c(C(F)(F)F)[nH]n1 + [H] | 120.9
- phenyl: FC(F)(F)c1cc(-c2ccccc2)n[nH]1 | FC(F)(F)c1[c]c(-c2ccccc2)n[nH]1 + [H] | 121.0
- isopropyl: CC(C)c1cc(C(F)(F)F)[nH]n1 | CC(C)c1[c]c(C(F)(F)F)[nH]n1 + [H] | 121.0
- ethyl: CCc1cc(C(F)(F)F)[nH]n1 | CCc1[c]c(C(F)(F)F)[nH]n1 + [H] | 121.0
- vinyl: C=Cc1cc(C(F)(F)F)[nH]n1 | C=Cc1[c]c(C(F)(F)F)[nH]n1 + [H] | 121.2
- cyclopropyl: FC(F)(F)c1cc(C2CC2)n[nH]1 | FC(F)(F)c1[c]c(C2CC2)n[nH]1 + [H] | 121.3
- H: FC(F)(F)c1ccn[nH]1 | FC(F)(F)c1[c]cn[nH]1 + [H] | 121.6
- amino: Nc1cc(C(F)(F)F)[nH]n1 | Nc1[c]c(C(F)(F)F)[nH]n1 + [H] | 121.6
- aminomethyl: NCc1cc(C(F)(F)F)[nH]n1 | NCc1[c]c(C(F)(F)F)[nH]n1 + [H] | 121.7
- benzyl: FC(F)(F)c1cc(Cc2ccccc2)n[nH]1 | FC(F)(F)c1[c]c(Cc2ccccc2)n[nH]1 + [H] | 121.7
- hydroxymethyl: OCc1cc(C(F)(F)F)[nH]n1 | OCc1[c]c(C(F)(F)F)[nH]n1 + [H] | 121.7
- acetoxy: CC(=O)Oc1cc(C(F)(F)F)[nH]n1 | CC(=O)Oc1[c]c(C(F)(F)F)[nH]n1 + [H] | 121.9
- methylthio: CSc1cc(C(F)(F)F)[nH]n1 | CSc1[c]c(C(F)(F)F)[nH]n1 + [H] | 122.1
- mercapto: FC(F)(F)c1cc(S)n[nH]1 | FC(F)(F)c1[c]c(S)n[nH]1 + [H] | 122.2
- ethynyl: C#Cc1cc(C(F)(F)F)[nH]n1 | C#Cc1[c]c(C(F)(F)F)[nH]n1 + [H] | 122.4
- acetamido: CC(=O)Nc1cc(C(F)(F)F)[nH]n1 | CC(=O)Nc1[c]c(C(F)(F)F)[nH]n1 + [H] | 122.6
- methoxy: COc1cc(C(F)(F)F)[nH]n1 | COc1[c]c(C(F)(F)F)[nH]n1 + [H] | 122.8
- hydroxy: Oc1cc(C(F)(F)F)[nH]n1 | Oc1[c]c(C(F)(F)F)[nH]n1 + [H] | 122.9
- bromo: FC(F)(F)c1cc(Br)n[nH]1 | FC(F)(F)c1[c]c(Br)n[nH]1 + [H] | 122.9
- chloro: FC(F)(F)c1cc(Cl)n[nH]1 | FC(F)(F)c1[c]c(Cl)n[nH]1 + [H] | 123.0
- trifluoromethyl: FC(F)(F)c1cc(C(F)(F)F)[nH]n1 | FC(F)(F)c1[c]c(C(F)(F)F)[nH]n1 + [H] | 123.1
- cyano: N#Cc1cc(C(F)(F)F)[nH]n1 | N#Cc1[c]c(C(F)(F)F)[nH]n1 + [H] | 123.1
- methoxycarbonyl: COC(=O)c1cc(C(F)(F)F)[nH]n1 | COC(=O)c1[c]c(C(F)(F)F)[nH]n1 + [H] | 123.1
- formyl: O=Cc1cc(C(F)(F)F)[nH]n1 | O=Cc1[c]c(C(F)(F)F)[nH]n1 + [H] | 123.1
- acetyl: CC(=O)c1cc(C(F)(F)F)[nH]n1 | CC(=O)c1[c]c(C(F)(F)F)[nH]n1 + [H] | 123.1
- fluoro: Fc1cc(C(F)(F)F)[nH]n1 | Fc1[c]c(C(F)(F)F)[nH]n1 + [H] | 123.3
- carboxy: O=C(O)c1cc(C(F)(F)F)[nH]n1 | O=C(O)c1[c]c(C(F)(F)F)[nH]n1 + [H] | 123.3
- carbamoyl: NC(=O)c1cc(C(F)(F)F)[nH]n1 | NC(=O)c1[c]c(C(F)(F)F)[nH]n1 + [H] | 123.5
- methylsulfonyl: CS(=O)(=O)c1cc(C(F)(F)F)[nH]n1 | CS(=O)(=O)c1[c]c(C(F)(F)F)[nH]n1 + [H] | 124.0
- nitro: O=[N+]([O-])c1cc(C(F)(F)F)[nH]n1 | O=[N+]([O-])c1[c]c(C(F)(F)F)[nH]n1 + [H] | 124.1

- bromo: N#CCCCCCBr | [CH2]CCC#N + [CH2]CBr | 87.5
- methylthio: CSCCCCCC#N | [CH2]CSC + [CH2]CCC#N | 88.5
- methylsulfonyl: CS(=O)(=O)CCCCCC#N | [CH2]CS(C)(=O)=O + [CH2]CCC#N | 88.5
- mercapto: N#CCCCCCS | [CH2]CCC#N + [CH2]CS | 88.5
- tert-butyl: CC(C)(C)CCCCCC#N | [CH2]CC(C)(C)C + [CH2]CCC#N | 88.8
- H: CCCCCC#N | [CH2]C + [CH2]CCC#N | 89.0
- ethyl: CCCCCCCC#N | [CH2]CCC + [CH2]CCC#N | 89.0
- aminomethyl: N#CCCCCCCN | [CH2]CCC#N + [CH2]CCN | 89.1
- isopropyl: CC(C)CCCCCC#N | [CH2]CC(C)C + [CH2]CCC#N | 89.3
- formyl: N#CCCCCCC=O | [CH2]CCC#N + [CH2]CC=O | 89.4
- chloro: N#CCCCCCCl | [CH2]CCC#N + [CH2]CCl | 89.4
- methyl: CCCCCCC#N | [CH2]CC + [CH2]CCC#N | 89.4
- dimethylamino: CN(C)CCCCCC#N | [CH2]CN(C)C + [CH2]CCC#N | 89.5
- cyclopropyl: N#CCCCCCC1CC1 | [CH2]CCC#N + [CH2]CC1CC1 | 89.5
- amino: N#CCCCCCN | [CH2]CCC#N + [CH2]CN | 89.6
- acetyl: CC(=O)CCCCCC#N | [CH2]CC(C)=O + [CH2]CCC#N | 89.7
- methoxycarbonyl: COC(=O)CCCCCC#N | [CH2]CC(=O)OC + [CH2]CCC#N | 89.7
- vinyl: C=CCCCCCC#N | [CH2]CC=C + [CH2]CCC#N | 89.7
- hydroxy: N#CCCCCCO | [CH2]CCC#N + [CH2]CO | 89.9
- benzyl: N#CCCCCCCc1ccccc1 | [CH2]CCC#N + [CH2]CCc1ccccc1 | 90.0
- carboxy: N#CCCCCCC(=O)O | [CH2]CCC#N + [CH2]CC(=O)O | 90.1
- hydroxymethyl: N#CCCCCCCO | [CH2]CCC#N + [CH2]CCO | 90.2
- trifluoromethyl: N#CCCCCCC(F)(F)F | [CH2]CCC#N + [CH2]CC(F)(F)F | 90.2
- phenyl: N#CCCCCCc1ccccc1 | [CH2]CCC#N + [CH2]Cc1ccccc1 | 90.3
- fluoro: N#CCCCCCF | [CH2]CCC#N + [CH2]CF | 90.5
- methoxy: COCCCCCC#N | [CH2]COC + [CH2]CCC#N | 90.5
- ethynyl: C#CCCCCCC#N | C#CC[CH2] + [CH2]CCC#N | 90.6
- nitro: N#CCCCCC[N+](=O)[O-] | [CH2]CCC#N + [CH2]C[N+](=O)[O-] | 90.9
- cyano: N#CCCCCCC#N | [CH2]CC#N + [CH2]CCC#N | 90.9
- carbamoyl: N#CCCCCCC(N)=O | [CH2]CCC#N + [CH2]CC(N)=O | 91.0
- acetoxy: CC(=O)OCCCCCC#N | [CH2]COC(C)=O + [CH2]CCC#N | 91.4
- acetamido: CC(=O)NCCCCCC#N | [CH2]CNC(C)=O + [CH2]CCC#N | 91.9